Bonds broken and formed (computed, isolated molecules, 298.15 K, bond dissociation enthalpies in kJ/mol, machine-learned potential, ±1.8 kJ/mol):

C#CC=C(C)O + hydrogen fluoride, F → C#CC=C(O)CF + hydrogen, [H][H]; broken C-H in C#CC=C(C)O 365.5, F-H in hydrogen fluoride, F 570.3; formed C-F in C#CC=C(O)CF 397.5, H-H in hydrogen, [H][H] 435.4; ΔH 935.8 - 832.9 = 102.9 kJ/mol